Proton affinities (computed, isolated molecules, 298.15 K, ±2 kJ/mol):

**NCCOc1ncn[nH]1**

ion formed: atom, proton affinity (kJ/mol)
NCCOc1[nH]nc[nH+]1: N, 956
[NH3+]CCOc1ncn[nH]1: N, 954

**OCC1NCCCS1**

OCC1[NH2+]CCCS1: N, 946
OCC1NCCC[SH+]1: S, 872

**CNc1cncs1**

CNc1c[nH+]cs1: N, 939
C[NH2+]c1cncs1: N, 867

**COC(=O)c1ccnc(C#N)c1**

COC(=O)c1cc[nH+]c(C#N)c1: N, 868
COC(=O)c1ccnc(C#[NH+])c1: N, 799
COC(=[OH+])c1ccnc(C#N)c1: O, 777
C[OH+]C(=O)c1ccnc(C#N)c1: O, 693

**COC(N)C(=O)NCN(C)C**

COC(N)C(=O)NC[NH+](C)C: N, 977
COC(N)C(=[OH+])NCN(C)C: O, 934

**NC(Cl)c1ccsc1F**

[NH3+]C(Cl)c1ccsc1F: N, 869

**CC(=O)NCC(=O)c1cccc(N)c1**

CC(=[OH+])NCC(=O)c1cccc(N)c1: O, 924
CC(=O)NCC(=O)c1cccc([NH3+])c1: N, 882

**OCOc1nn[nH]n1**

OCOc1n[nH]n[nH+]1: N, 857
OCOc1nn[nH][nH+]1: N, 802
OCOc1n[nH][nH+]n1: N, 785

**CSN1CCC(CN)C1**

CS[NH+]1CCC(CN)C1: N, 979
CSN1CCC(C[NH3+])C1: N, 967
C[SH+]N1CCC(CN)C1: S, 876

**C=CC1CC(=O)N(C2CC2)C1**

C=CC1CC(=[OH+])N(C2CC2)C1: O, 920